## Proton affinities of C=C(C)C=CC=CCC#N (calculated, isolated molecules, 298.15 K, machine-learned potential, ±0.02 eV)

ion formed: atom, proton affinity (eV)
C=C(C)C=CC=CCC#[NH+]: N, 8.338